**Computed enthalpies of isomers of C14H22N2O2 (gas phase, 298.15 K, machine-learned potential, ±0.8 kcal/mol)**

isomer                                                      relative enthalpy (kcal/mol)
COc1ccc([C@@H](N)C(=O)NCC(C)(C)C)cc1                        0.0
COc1ccc(CNC(=O)[C@@H](N)C(C)(C)C)cc1                        2.3
CCOc1ncc(OC)cc1CN1CCCCC1                                    27.4
CCO[C@@H]1CCN(CCCc2ccccn2)CO1                               27.9
CC(C)c1ccc(NCN(O)[C@@H]2CCOC2)cc1                           55.4
CCOc1cccc2c1C[C@@H](N(C)C)[C@@H](NO)C2                      56.9
C1C[C@@H]2CC[C@@H](/N=N/[C@H]3OCC[C@H]4OC[C@H]43)[C@@H]2C1  67.6
CC(C)(C)[C@@H]1CC[C@]2(COc3cnno3)C[C@@H]2C1                 69.8